## Electron affinities of radicals (calculated, gas phase, 298.15 K, from a machine-learned potential, ±1.9 kJ/mol)

| radical | anion | electron affinity (kJ/mol) |
| --- | --- | --- |
| [NH]Cc1cocc1C1CC1 | [NH-]Cc1cocc1C1CC1 | 99 |
| N#CC(C[NH])CN | N#CC(C[NH-])CN | 151 |
| N#C[C](CN)CN | N#C[C-](CN)CN | 160 |
| CO[CH]C(=O)CC(N)=O | CO[CH-]C(=O)CC(N)=O | 191 |
| [O]CCC(=O)C[SiH3] | O=C(C[SiH3])CC[O-] | 245 |
| O=C([CH][SiH3])CCO | O=C([CH-][SiH3])CCO | 267 |
| COCC(=O)[CH]C(N)=O | COCC(=O)[CH-]C(N)=O | 280 |
| COCC(=O)CC([NH])=O | COCC(=O)CC([NH-])=O | 316 |